## Calculated bond dissociation enthalpy by substituent (gas phase, 298.15 K, from a machine-learned potential, ±0.5 kcal/mol)

substituent: molecule; product; bond dissociation enthalpy (kcal/mol)
vinyl: C=CCCCCCCC; C=C[CH]CCCCCC + [H]; 85.6
phenyl: CCCCCCCc1ccccc1; CCCCCC[CH]c1ccccc1 + [H]; 88.2
formyl: CCCCCCCC=O; CCCCCC[CH]C=O + [H]; 90.5
cyano: CCCCCCCC#N; CCCCCC[CH]C#N + [H]; 92.4
methylthio: CCCCCCCSC; CCCCCC[CH]SC + [H]; 92.6
amino: CCCCCCCN; CCCCCC[CH]N + [H]; 92.6
carbamoyl: CCCCCCCC(N)=O; CCCCCC[CH]C(N)=O + [H]; 93.6
mercapto: CCCCCCCS; CCCCCC[CH]S + [H]; 93.6
carboxy: CCCCCCCC(=O)O; CCCCCC[CH]C(=O)O + [H]; 93.9
methoxycarbonyl: CCCCCCCC(=O)OC; CCCCCC[CH]C(=O)OC + [H]; 94.0
methoxy: CCCCCCCOC; CCCCCC[CH]OC + [H]; 95.1
cyclopropyl: CCCCCCCC1CC1; CCCCCC[CH]C1CC1 + [H]; 96.7
acetoxy: CCCCCCCOC(C)=O; CCCCCC[CH]OC(C)=O + [H]; 98.0
bromo: CCCCCCCBr; CCCCCC[CH]Br + [H]; 98.7
aminomethyl: CCCCCCCCN; CCCCCC[CH]CN + [H]; 98.8
ethyl: CCCCCCCCC; CC[CH]CCCCCC + [H]; 98.8
benzyl: CCCCCCCCc1ccccc1; CCCCCC[CH]Cc1ccccc1 + [H]; 98.9
methylsulfonyl: CCCCCCCS(C)(=O)=O; CCCCCC[CH]S(C)(=O)=O + [H]; 100.4
H: CCCCCCC; [CH2]CCCCCC + [H]; 101.5
trifluoromethyl: CCCCCCCC(F)(F)F; CCCCCC[CH]C(F)(F)F + [H]; 101.7

methyl: CNC(=O)c1cccc(C)c1; C[NH] + Cc1cccc([C]=O)c1; 95.9
H: CNC(=O)c1ccccc1; C[NH] + O=[C]c1ccccc1; 95.9
isopropyl: CNC(=O)c1cccc(C(C)C)c1; C[NH] + CC(C)c1cccc([C]=O)c1; 96.0
tert-butyl: CNC(=O)c1cccc(C(C)(C)C)c1; C[NH] + CC(C)(C)c1cccc([C]=O)c1; 96.0
cyclopropyl: CNC(=O)c1cccc(C2CC2)c1; C[NH] + O=[C]c1cccc(C2CC2)c1; 96.0
amino: CNC(=O)c1cccc(N)c1; C[NH] + Nc1cccc([C]=O)c1; 96.1
vinyl: C=Cc1cccc(C(=O)NC)c1; C=Cc1cccc([C]=O)c1 + C[NH]; 96.1
aminomethyl: CNC(=O)c1cccc(CN)c1; C[NH] + NCc1cccc([C]=O)c1; 96.1
benzyl: CNC(=O)c1cccc(Cc2ccccc2)c1; C[NH] + O=[C]c1cccc(Cc2ccccc2)c1; 96.3
hydroxy: CNC(=O)c1cccc(O)c1; C[NH] + O=[C]c1cccc(O)c1; 96.5
acetoxy: CNC(=O)c1cccc(OC(C)=O)c1; C[NH] + CC(=O)Oc1cccc([C]=O)c1; 96.5
ethynyl: C#Cc1cccc(C(=O)NC)c1; C#Cc1cccc([C]=O)c1 + C[NH]; 96.5
fluoro: CNC(=O)c1cccc(F)c1; C[NH] + O=[C]c1cccc(F)c1; 96.5
bromo: CNC(=O)c1cccc(Br)c1; C[NH] + O=[C]c1cccc(Br)c1; 96.6
acetamido: CNC(=O)c1cccc(NC(C)=O)c1; C[NH] + CC(=O)Nc1cccc([C]=O)c1; 96.8
trifluoromethyl: CNC(=O)c1cccc(C(F)(F)F)c1; C[NH] + O=[C]c1cccc(C(F)(F)F)c1; 97.1
carboxy: CNC(=O)c1cccc(C(=O)O)c1; C[NH] + O=[C]c1cccc(C(=O)O)c1; 97.1
formyl: CNC(=O)c1cccc(C=O)c1; C[NH] + O=[C]c1cccc(C=O)c1; 97.1
nitro: CNC(=O)c1cccc([N+](=O)[O-])c1; C[NH] + O=[C]c1cccc([N+](=O)[O-])c1; 97.7
methylsulfonyl: CNC(=O)c1cccc(S(C)(=O)=O)c1; C[NH] + CS(=O)(=O)c1cccc([C]=O)c1; 97.9

ethynyl: C#CC(C=O)CC(C)(C)C; C#C[C](C=O)CC(C)(C)C + [H]; 77.7
phenoxy: CC(C)(C)CC(C=O)Oc1ccccc1; CC(C)(C)C[C](C=O)Oc1ccccc1 + [H]; 82.3
chloro: CC(C)(C)CC(Cl)C=O; CC(C)(C)C[C](Cl)C=O + [H]; 83.6
2-hydroxyethyl: CC(C)(C)CC(C=O)CCO; CC(C)(C)C[C](C=O)CCO + [H]; 85.4
bromo: CC(C)(C)CC(Br)C=O; CC(C)(C)C[C](Br)C=O + [H]; 85.5
aminomethyl: CC(C)(C)CC(C=O)CN; CC(C)(C)C[C](C=O)CN + [H]; 87.5
H: CC(C)(C)CCC=O; CC(C)(C)C[CH]C=O + [H]; 89.5